Conformers, calculated (isolated molecules, atoms numbered as in the SMILES, hydrogens last, ±0.4 kJ/mol):

FC(F)(F)Oc1ccc(S)o1

conformer  shape                                                    relative energy (kJ/mol)
1          F1-C2-O5-C6 -180°; C2-O5-C6-C7 -3°; C8-C9-S10-H14 -106°  0.0
2          F1-C2-O5-C6 180°; C2-O5-C6-C7 -179°; C8-C9-S10-H14 106°  5.8
3          F1-C2-O5-C6 -179°; C2-O5-C6-C7 -3°; C8-C9-S10-H14 0°     11.4
4          F1-C2-O5-C6 180°; C2-O5-C6-C7 -179°; C8-C9-S10-H14 -1°   18.3

CC(C)[C@@]12CC[C@@H]1C[C@H]2C(N)=O

conformer  shape                                                       relative energy (kJ/mol)
1          C1-C2-C4-C5 -58°; C8-C9-C10-N11 -150°; C9-C10-N11-H28 175°  0.0
2          C1-C2-C4-C5 68°; C8-C9-C10-N11 23°; C9-C10-N11-H28 10°      6.0
3          C1-C2-C4-C5 -40°; C8-C9-C10-N11 -22°; C9-C10-N11-H28 -3°    9.8
4          C1-C2-C4-C5 -38°; C8-C9-C10-N11 178°; C9-C10-N11-H28 -178°  9.9

CC(C)[C@@]12CC[C@H]1C[C@@H]2C(N)=O

conformer  shape                                                        relative energy (kJ/mol)
1          C1-C2-C4-C5 -146°; C8-C9-C10-N11 -162°; C9-C10-N11-H28 175°  0.0
2          C1-C2-C4-C5 80°; C8-C9-C10-N11 -151°; C9-C10-N11-H28 13°     1.6
3          C1-C2-C4-C5 -145°; C8-C9-C10-N11 80°; C9-C10-N11-H28 -173°   8.1

CC(C)[C@@]12CC[C@H]1C[C@H]2C(N)=O

conformer  shape                                                      relative energy (kJ/mol)
1          C1-C2-C4-C5 76°; C8-C9-C10-N11 -160°; C9-C10-N11-H28 -9°   0.0
2          C1-C2-C4-C5 -54°; C8-C9-C10-N11 -9°; C9-C10-N11-H28 -173°  2.5
3          C1-C2-C4-C5 91°; C8-C9-C10-N11 -165°; C9-C10-N11-H28 -15°  4.6
4          C1-C2-C4-C5 82°; C8-C9-C10-N11 -18°; C9-C10-N11-H28 -4°    8.2

C[Si](C)(C)[C@@H]1CC[C@@H](c2cccs2)C1=O

conformer  shape                                   relative energy (kJ/mol)
1          C1-Si2-C5-C6 -55°; C7-C8-C9-C10 148°    0.0
2          C1-Si2-C5-C6 179°; C7-C8-C9-C10 144°    0.0
3          C1-Si2-C5-C6 -50°; C7-C8-C9-C10 144°    0.8
4          C1-Si2-C5-C6 -51°; C7-C8-C9-C10 91°     1.1
5          C1-Si2-C5-C6 -174°; C7-C8-C9-C10 -144°  2.4

C[Si](C)(C)[C@@H]1CC[C@H](c2cccs2)C1=O

conformer  shape                                   relative energy (kJ/mol)
1          C1-Si2-C5-C6 -171°; C7-C8-C9-C10 -166°  0.0
2          C1-Si2-C5-C6 -52°; C7-C8-C9-C10 -168°   1.7
3          C1-Si2-C5-C6 56°; C7-C8-C9-C10 153°     1.7
4          C1-Si2-C5-C6 -178°; C7-C8-C9-C10 -144°  2.2
5          C1-Si2-C5-C6 -172°; C7-C8-C9-C10 -75°   6.7